## Geometry, computed (gas phase, Å, at the energy minimum)

### CN(C)[C@H]1[C@H]2CN[C@H]2C[C@@H]1C(=O)Cc1ncns1, C12H18N4OS

Rotational constants (GHz): 0.849, 0.197, 0.170

36
CN(C)[C@H]1[C@H]2CN[C@H]2C[C@@H]1C(=O)Cc1ncns1
C -0.0434 -3.4938 -0.0346
N 0.4935 -2.1462 0.0706
C 1.3152 -1.8644 -1.0953
C -0.5915 -1.1848 0.2254
C -1.4401 -1.4572 1.4791
C -0.6639 -1.7597 2.7760
N -0.7510 -0.3269 3.1594
C -1.7473 -0.0680 2.0921
C -1.2765 0.9706 1.0937
C -0.1040 0.2631 0.3849
C 0.1949 0.9939 -0.9003
O -0.4030 0.7905 -1.9308
C 1.2825 2.0602 -0.7952
C 1.2869 3.0075 -1.9417
N 0.7066 4.1829 -1.9044
C 0.8595 4.7761 -3.1222
N 1.5098 4.1551 -4.0794
S 1.9834 2.7004 -3.4709
H -0.7297 -3.6040 -0.8886
H 0.7766 -4.1984 -0.1608
H -0.5811 -3.7587 0.8737
H 2.0658 -2.6468 -1.1928
H 0.7328 -1.8154 -2.0262
H 1.8422 -0.9196 -0.9704
H -1.2575 -1.2099 -0.6537
H -2.2832 -2.1101 1.2734
H -1.2170 -2.4290 3.4376
H 0.3556 -2.1198 2.6537
H -1.0929 -0.1649 4.0958
H -2.7660 0.0947 2.4453
H -0.9825 1.9054 1.5702
H -2.0660 1.1785 0.3674
H 0.7668 0.2795 1.0439
H 2.2377 1.5370 -0.7022
H 1.1363 2.6236 0.1267
H 0.4506 5.7586 -3.2996

### CN(C)[C@H]1[C@@H]2CN[C@H]2C[C@H]1C(=O)Cc1ncns1, C12H18N4OS

Rotational constants (GHz): 0.722, 0.256, 0.236

36
CN(C)[C@H]1[C@@H]2CN[C@H]2C[C@H]1C(=O)Cc1ncns1
C -0.6836 2.3389 -0.4651
N -0.2547 1.0251 -0.9235
C -0.1489 1.0369 -2.3796
C 1.0296 0.6578 -0.3369
C 1.1905 0.8773 1.1469
C 1.8487 1.8597 2.1439
N 2.3999 0.6302 2.8178
C 2.3499 -0.0162 1.4792
C 1.8987 -1.3721 0.9804
C 1.2833 -0.9225 -0.3985
C -0.0007 -1.6487 -0.7487
O -0.1509 -2.1685 -1.8306
C -1.1006 -1.7323 0.3041
C -2.4622 -1.6506 -0.2947
N -3.3291 -2.6308 -0.2706
C -4.4713 -2.2132 -0.8927
N -4.5454 -0.9983 -1.3786
S -3.0986 -0.2641 -1.0789
H -0.8099 2.3403 0.6155
H -1.6422 2.5781 -0.9232
H 0.0351 3.1261 -0.7364
H 0.1842 0.0680 -2.7437
H -1.1249 1.2462 -2.8135
H 0.5590 1.8067 -2.7194
H 1.8476 1.1581 -0.8776
H 0.3208 0.4700 1.6676
H 2.6246 2.4711 1.6749
H 1.2031 2.4701 2.7697
H 3.3353 0.7457 3.1875
H 3.2163 0.3019 0.8805
H 1.1393 -1.7890 1.6417
H 2.6809 -2.1142 0.8356
H 1.9779 -1.1457 -1.2055
H -1.0184 -2.7010 0.8006
H -0.9722 -0.9560 1.0539
H -5.3112 -2.8849 -0.9820

### CN(C)[C@H]1[C@H]2CCC[C@H]([N+](=O)[O-])[C@@H]2CS[C@H]1C(=O)NC1CCCC1, C17H29N3O3S

Rotational constants (GHz): 0.470, 0.110, 0.099

53
CN(C)[C@H]1[C@H]2CCC[C@H]([N+](=O)[O-])[C@@H]2CS[C@H]1C(=O)NC1CCCC1
C -2.4358 0.0711 -0.2363
N -1.7493 -1.1892 0.0173
C -2.4183 -1.8531 1.1316
C -0.2882 -1.1868 0.2186
C 0.4110 -2.2256 -0.6907
C -0.2112 -3.6092 -0.5127
C 0.4106 -4.6568 -1.4256
C 0.2484 -4.2403 -2.8798
C 0.8466 -2.8659 -3.1570
N 2.3474 -3.0147 -3.2056
O 2.9656 -3.0577 -2.1503
O 2.8555 -3.1158 -4.3123
C 0.3987 -1.7911 -2.1622
C 1.1985 -0.5105 -2.3909
S 0.4740 0.9017 -1.5412
C 0.4449 0.1555 0.1181
C 0.0096 1.1364 1.2056
O -0.4570 0.7291 2.2576
N 0.2128 2.4455 0.9471
C -0.0685 3.4689 1.9304
C 1.0366 3.7001 2.9584
C 0.6304 5.0287 3.5987
C -0.0782 5.8271 2.4732
C -0.2414 4.8459 1.2986
H -3.4707 -0.1648 -0.4849
H -2.4490 0.7399 0.6339
H -2.0010 0.5914 -1.0821
H -1.9831 -2.8325 1.3123
H -2.3476 -1.2646 2.0554
H -3.4701 -1.9919 0.8823
H -0.0946 -1.5022 1.2499
H 1.4549 -2.2803 -0.3659
H -1.2805 -3.5381 -0.7262
H -0.1066 -3.9137 0.5307
H 1.4674 -4.7877 -1.1885
H -0.0753 -5.6211 -1.2740
H 0.6829 -4.9676 -3.5666
H -0.8156 -4.1667 -3.1173
H 0.6068 -2.5492 -4.1694
H -0.6475 -1.5946 -2.4259
H 2.2304 -0.6388 -2.0615
H 1.2092 -0.2396 -3.4480
H 1.4919 -0.0686 0.3515
H 0.6850 2.7026 0.0953
H -0.9791 3.1701 2.4522
H 1.1255 2.8788 3.6661
H 1.9870 3.8013 2.4274
H -0.0637 4.8441 4.4183
H 1.4812 5.5645 4.0142
H 0.4978 6.7005 2.1747
H -1.0477 6.1877 2.8123
H 0.5588 4.9956 0.5684
H -1.1894 4.9523 0.7747